Computed geometry (gas phase, Å, at the energy minimum)

21
C6H13NO
H -2.4091 0.5901 2.1833
O -2.5060 -1.2793 1.2983
C 0.8879 -0.5752 -0.1735
H 1.7581 -0.9681 0.3568
H 3.2994 0.2825 -0.7072
H 2.4868 -0.0058 -2.2604
H 0.6686 -1.2778 -0.9968
H -1.4873 -1.8617 -0.3298
C 0.2435 1.2618 -1.5777
C -1.3885 -1.2215 0.5368
H 2.8271 1.6500 -1.7215
H -0.7117 1.3153 -1.0610
H 0.5232 2.2635 -1.9001
H 0.1170 0.6316 -2.4733
C -0.2804 -0.5096 0.7570
H -1.6848 -0.7359 3.1217
N 1.2621 0.7382 -0.6863
H -3.4535 -0.6331 2.9476
C -2.5034 -0.4633 2.4531
H -0.1812 0.1399 1.6153
C 2.5323 0.6583 -1.3821
SMILES: CO/C=C/CN(C)C

19
C5H10O3S
O 0.8443 -1.3140 3.1675
C 0.5737 -2.2557 0.7601
H 1.6875 0.8278 -1.1535
H 1.7170 0.4281 1.1855
H -1.8185 0.6005 -2.0962
C -0.0635 0.8508 0.0348
H 0.4181 1.1878 2.1152
H -1.5601 2.3278 -1.7540
C 0.6354 0.4934 1.3011
C 0.6154 0.9696 -1.1113
H -1.4906 1.7332 -3.4308
O -1.3456 -1.0464 2.0218
H 1.6568 -2.2596 0.6732
H -1.1333 0.9869 0.0862
S 0.0887 -1.0675 1.9738
C -1.2710 1.4950 -2.3963
H 0.2214 -3.2125 1.1381
H 0.0962 -2.0196 -0.1859
O 0.1281 1.2743 -2.3293
SMILES: CO/C=C/CS(C)(=O)=O

15
C4H7NO3
H 1.5615 -0.2378 1.7265
C 0.8390 -0.2766 -0.7469
H 1.7571 -0.8069 -0.5310
O -1.4541 -0.2485 2.6797
O 0.0409 -1.8224 2.6736
C 0.5748 0.2038 1.6374
O 0.5748 -0.2925 -2.0630
N -0.3533 -0.7000 2.4045
C 0.1216 0.3010 0.2232
H -0.5918 1.4137 -2.2045
H -0.8006 0.8271 0.0308
H -1.4872 -0.1106 -1.9855
C -0.6233 0.3542 -2.4619
H -0.6860 0.2373 -3.5375
H 0.5263 1.1583 2.1545
SMILES: CO/C=C/C[N+](=O)[O-]

23
C10H11FO
C -1.3176 2.0814 -0.1264
C 1.4368 -0.2719 -0.5617
C -0.4877 1.0674 0.3445
O 2.8288 -2.2319 -0.3121
H -0.9053 2.8556 -0.7599
H 1.1885 1.8455 -0.7090
C -2.3876 0.0967 1.4984
H 1.5686 1.2656 0.8982
C -1.0421 0.0764 1.1559
H -2.8262 -0.6641 2.1265
C 2.3195 -2.7416 -1.5286
C -3.1774 1.1234 1.0111
C -2.6701 2.1198 0.2013
H 2.8084 -3.6963 -1.6880
C 0.9849 1.0425 0.0019
H 1.2393 -2.8848 -1.4684
H 0.9870 -0.5928 -1.4914
H -0.4123 -0.7257 1.5171
F -4.4825 1.1474 1.3347
C 2.3384 -1.0292 0.0692
H 2.5459 -2.0671 -2.3564
H 2.7844 -0.7171 1.0043
H -3.3216 2.9009 -0.1612
SMILES: CO/C=C/Cc1ccc(F)cc1

27
C11H14O2
O -3.4270 2.5599 1.3147
H -1.3926 0.1069 -1.2303
C -0.3838 -0.2413 -1.0498
H 3.1957 -1.5005 -0.3614
H -3.1968 0.8165 2.4092
H 0.9315 2.4245 0.6189
O 1.5570 -3.2172 -1.7090
C 2.8661 -3.7035 -1.4944
H 2.8953 -4.6923 -1.9393
H -2.6931 2.3093 3.2342
H -1.0354 1.3723 1.9001
C -1.1174 1.9301 0.9768
H -0.1158 2.5972 -0.7755
C -0.0106 -1.4992 -1.4838
C 1.7945 0.1068 -0.1381
H -2.3497 3.0785 -0.2993
H 3.6079 -3.0650 -1.9772
C 0.0934 1.9643 0.0909
C 0.5157 0.5891 -0.3715
C 1.2840 -1.9673 -1.2434
H 2.5090 0.7268 0.3887
C -2.2591 2.5286 0.6282
H -4.4227 1.9831 2.9629
C -3.4252 1.8745 2.5511
C 2.1913 -1.1632 -0.5651
H 3.0912 -3.7775 -0.4290
H -0.7035 -2.1413 -2.0086
SMILES: CO/C=C/Cc1ccc(OC)cc1

27
C11H14O2
C 3.9922 -1.5748 2.2891
H 0.3684 -2.9450 0.2413
H 1.0308 -1.7171 -1.8568
C -2.0090 0.8613 -1.5273
H 4.5369 -2.4718 1.9901
O -2.9382 2.6683 -0.1845
H 2.1180 -0.6947 -0.9256
H 1.9686 -2.9165 2.0331
H 4.6762 -0.7335 2.3279
H 0.8343 0.6240 1.0744
H -3.6244 3.0193 -2.1107
O 2.9934 -1.2482 1.3398
C 0.0408 0.6919 0.3410
C 1.1491 -2.1974 0.2159
C 2.0152 -2.1915 1.2282
C -0.9621 1.6280 0.5030
H -4.5717 1.8464 -1.1639
C -0.9826 -0.0764 -1.6757
C -3.9960 2.7725 -1.1144
C 1.1519 -1.1996 -0.9041
C 0.0494 -0.1780 -0.7562
C -1.9963 1.7162 -0.4332
H -1.0003 -0.7373 -2.5330
H -0.9705 2.3030 1.3468
H 3.5538 -1.7309 3.2767
H -2.7955 0.9065 -2.2645
H -4.6324 3.5752 -0.7574
SMILES: CO/C=C\Cc1ccc(OC)cc1